Geometry and vibrations of FC(F)(F)OC[C@@H]1CCNC1, C6H10F3NO, computed (gas phase, Å, at the energy minimum)

Harmonic vibrations (cm^-1): 20, 44, 68, 113, 164, 230, 296, 311, 434, 441, 470, 587, 613, 626, 636, 696, 797, 877, 888, 908, 941, 954, 1004, 1027, 1075, 1086, 1124, 1144, 1160, 1187, 1213, 1232, 1256, 1269, 1297, 1309, 1313, 1324, 1335, 1376, 1405, 1444, 1448, 1500, 1514, 1524, 1532, 2944, 2960, 3048, 3064, 3081, 3102, 3110, 3117, 3124, 3541
Zero-point energy: 106.2 kcal/mol
Entropy at 298.15 K (vibrations below 60 cm^-1 counted as 60): 425.2 J/(mol K)
Rotational constants (GHz): 2.817, 0.487, 0.462

21
FC(F)(F)OC[C@@H]1CCNC1
H -1.9399 1.5450 -1.2184
H 0.6147 2.6059 0.0000
C 0.5416 0.4312 -0.1049
H 0.8321 -0.8038 -1.9002
C -0.1365 1.8221 -0.0544
C 0.5896 -2.5673 1.9053
F 1.2103 -3.6959 1.6119
H -0.9273 -0.5603 1.1148
H -0.8320 -0.7409 -1.2908
H 0.4923 0.0276 2.0122
C 0.1541 -0.4177 1.0769
H -0.9676 2.9224 -1.7673
H -0.7928 1.9281 0.8097
F 1.0617 -2.1235 3.0779
C -0.9150 1.9112 -1.3699
N -0.1433 1.0394 -2.2498
O 0.7887 -1.7015 0.9096
H 1.6246 0.5451 -0.1101
H -0.6355 0.8296 -3.1076
F -0.7074 -2.8411 2.1009
C 0.0874 -0.1554 -1.4457